Reaction energies, computed (isolated molecules, 298.15 K, ±0.6 kcal/mol):

reaction: type; ΔH (kcal/mol); Gibbs energy of reaction (kcal/mol)
C#CCC1CN1NC(C)=O + O -> C#CCC1CN1N + CC(=O)O: hydrolysis of the C(=O)-N bond; 2.0; 0.3
C#CCC1CN1NC(C)=O + C -> C#C + CCC1CN1NC(C)=O: exchange of groups with methane; 6.4; 6.4